## Computed heats of reaction (isolated molecules, 298.15 K, from a machine-learned potential, ±0.8 kcal/mol)

{"reaction": "Cc1ccc2cc(CN)oc2c1 + ClCl (chlorine) ⇌ Cc1ccc2cc(CN)oc2c1Cl + Cl (hydrogen chloride)", "heat_of_reaction_kcal_per_mol": -28.6}